# Electron affinities of radicals, calculated (isolated molecules, 298.15 K, ±0.6 kcal/mol)

| radical | anion | electron affinity (kcal/mol) |
| --- | --- | --- |
| CCNC(=O)[CH]CN | CCNC(=O)[CH-]CN | 34.7 |
| [CH2]C(=O)SCCc1ccccc1 | [CH2-]C(=O)SCCc1ccccc1 | 52.4 |
| Nc1ccc(C(O)=CC(=O)[CH]Br)cc1 | Nc1ccc(C(O)=CC(=O)[CH-]Br)cc1 | 57.7 |
| [NH]c1ccc(C(O)=CC(=O)CBr)cc1 | [NH-]c1ccc(C(O)=CC(=O)CBr)cc1 | 63.9 |
| CC[N]C(=O)CCN | CC[N-]C(=O)CCN | 64.4 |
| Nc1ccc(C([O])=CC(=O)CBr)cc1 | Nc1ccc(C([O-])=CC(=O)CBr)cc1 | 72.4 |